Calculated reaction enthalpies from bond strengths (gas phase, 298.15 K, bond dissociation enthalpies in kJ/mol, ±2 kJ/mol)

NC(=O)c1ccc(Br)o1 + ClCl (chlorine) -> NC(=O)Cl + Clc1ccc(Br)o1
Broken: C-C in NC(=O)c1ccc(Br)o1 463, Cl-Cl in ClCl (chlorine) 242
Formed: C-Cl in NC(=O)Cl 353, C-Cl in Clc1ccc(Br)o1 423
ΔH = 705 - 776 = -71 kJ/mol

COC(=O)COC[N+](=O)[O-] + F (hydrogen fluoride) -> O=[N+]([O-])COCF + COC=O (methyl formate)
Broken: C-C in COC(=O)COC[N+](=O)[O-] 380, F-H in F (hydrogen fluoride) 570
Formed: C-F in O=[N+]([O-])COCF 489, C-H in COC=O (methyl formate) 416
ΔH = 950 - 905 = 45 kJ/mol